# Deprotonation enthalpies of NCCC(=O)CO (computed, isolated molecules, 298.15 K, ±0.4 kcal/mol)

ion formed	atom	deprotonation enthalpy (kcal/mol)
NC[CH-]C(=O)CO	C	354.2
NCCC(=O)[CH-]O	C	358.2
NCCC(=O)C[O-]	O	362.7